## Computed geometry (gas phase, Å, at the energy minimum)

16
C9H5NO
H 0.3549 -1.4846 2.1399
C -0.5172 -0.9352 0.2622
C 0.3404 -0.7658 1.3339
C 0.3160 1.0927 -0.7336
H 0.3080 1.8156 -1.5375
C 2.0825 0.5169 2.4877
C 1.1774 1.2683 0.3371
H -1.4512 0.5683 -2.7302
C 1.1941 0.3396 1.3780
N 2.8000 0.6596 3.3860
H -1.1727 -1.7965 0.2427
O -3.0094 -2.0631 -2.1608
C -0.5442 -0.0084 -0.7879
C -1.4393 -0.1580 -1.9318
H 1.8384 2.1218 0.3717
C -2.2776 -1.1714 -2.0574

Structure: N#Cc1ccc(C=C=O)cc1

18
C6H10N2
H -2.3556 -0.7288 -0.5768
H 1.7084 1.4943 0.8326
H -1.9802 -0.9565 0.9924
H 1.6251 -0.8816 0.5785
H -0.0192 1.6009 1.1471
H -0.6840 -0.1238 -2.2508
H -0.4084 1.9454 -1.0928
C -0.3506 -0.9182 -0.2517
H 0.9709 -0.6136 -1.9114
C 0.2881 -0.7755 2.1583
N -1.6866 -0.4909 0.1425
C 0.6604 -0.4184 0.7926
N -0.0487 -1.0646 3.2267
C 0.4332 1.2712 -0.9588
H 1.2800 1.6930 -1.4964
C 0.0889 -0.1351 -1.4831
H -0.2573 -1.9993 -0.3952
C 0.7355 1.1013 0.5463

Structure: N#C[C@@H]1CCC[C@@H]1N